# Bonds broken and formed (calculated, gas phase, 298.15 K, bond dissociation enthalpies in kJ/mol, from a machine-learned potential, ±1.9 kJ/mol)

O=[N+]([O-])CCCCl + N → NC[N+](=O)[O-] + CCCl; broken C-C in O=[N+]([O-])CCCCl 377.6, N-H in N 448.6; formed C-N in NC[N+](=O)[O-] 372.2, C-H in CCCl 424.7; ΔH 826.2 - 796.9 = 29.3 kJ/mol